# Calculated enthalpies of isomers (isolated molecules, 298.15 K)

## C6H7NS (±0.4 kcal/mol)

{"isomer": "C#CCCSCC#N", "relative_enthalpy_kcal_per_mol": 52.2}
{"isomer": "C#CCSCCC#N", "relative_enthalpy_kcal_per_mol": 51.5}
{"isomer": "Cc1cccnc1S", "relative_enthalpy_kcal_per_mol": 0.0}
{"isomer": "CSc1cccnc1", "relative_enthalpy_kcal_per_mol": 8.1}

## C10H8F3NO (±0.2 kcal/mol)

{"isomer": "O=C[C@H]1N[C@H]1c1ccc(C(F)(F)F)cc1", "relative_enthalpy_kcal_per_mol": 3.4}
{"isomer": "O=C[C@H]1N[C@@H]1c1ccc(C(F)(F)F)cc1", "relative_enthalpy_kcal_per_mol": 0.0}

## C8H12O (±0.19 kcal/mol)

{"isomer": "C=C(/C=C/[C@H]1CO1)CC", "relative_enthalpy_kcal_per_mol": 0.0}
{"isomer": "C=C(/C=C\\[C@H]1CO1)CC", "relative_enthalpy_kcal_per_mol": 2.8}

## C15H12N2O (±0.8 kcal/mol)

{"isomer": "Nc1ccc(-c2ccc(-c3ccncc3)o2)cc1", "relative_enthalpy_kcal_per_mol": 35.0}
{"isomer": "NC(=O)c1cccc2cc(-c3ccccc3)[nH]c12", "relative_enthalpy_kcal_per_mol": 0.0}
{"isomer": "c1ccc(Oc2ccc(-c3ccncc3)[nH]2)cc1", "relative_enthalpy_kcal_per_mol": 44.2}
{"isomer": "NC(=O)c1cc2cccc(-c3ccccc3)c2[nH]1", "relative_enthalpy_kcal_per_mol": 2.7}

## C15H23BN4O3Si (±0.3 kcal/mol)

{"isomer": "CN(CB(O)O)/C(=N\\O)c1cnnc([Si](C)(C)C)c1C#CC1CC1", "relative_enthalpy_kcal_per_mol": 0.0}
{"isomer": "CN(CB(O)O)/C(=N/O)c1cnnc([Si](C)(C)C)c1C#CC1CC1", "relative_enthalpy_kcal_per_mol": 0.0}

## C13H18O3 (±0.7 kcal/mol)

{"isomer": "CC(=O)C[C@H](O)[C@@H](O)Cc1ccc(C)cc1", "relative_enthalpy_kcal_per_mol": 0.0}
{"isomer": "CC(=O)CC[C@H](O)[C@@H](O)Cc1ccccc1", "relative_enthalpy_kcal_per_mol": 2.7}

## C12H20ClN5 (±0.3 kcal/mol)

{"isomer": "NN[C@H]1C[C@H](N)CCC[C@@]1(Cl)/N=C\\c1cc[nH]c1", "relative_enthalpy_kcal_per_mol": 10.2}
{"isomer": "NN[C@H]1C[C@H](N)CCC[C@]1(Cl)/N=C/c1cc[nH]c1", "relative_enthalpy_kcal_per_mol": 1.0}
{"isomer": "NN[C@H]1C[C@@H](N)CCC[C@]1(Cl)/N=C/c1cc[nH]c1", "relative_enthalpy_kcal_per_mol": 0.0}
{"isomer": "NN[C@H]1C[C@H](N)CCC[C@]1(Cl)/N=C\\c1cc[nH]c1", "relative_enthalpy_kcal_per_mol": 10.7}

## C14H24N2O5 (±0.3 kcal/mol)

{"isomer": "O=C(CO/C(=N\\O)[C@H]1CCCCO1)N[C@@H]1CCCCOC1", "relative_enthalpy_kcal_per_mol": 1.3}
{"isomer": "O=C(CO/C(=N\\O)[C@H]1CCCCO1)N[C@H]1CCCCOC1", "relative_enthalpy_kcal_per_mol": 0.0}
{"isomer": "O=C(CO/C(=N/O)[C@H]1CCCCO1)N[C@H]1CCCCOC1", "relative_enthalpy_kcal_per_mol": 1.4}
{"isomer": "O=C(CO/C(=N/O)[C@H]1CCCCO1)N[C@@H]1CCCCOC1", "relative_enthalpy_kcal_per_mol": 0.7}